## Computed conformers of C[Si](C)(C)[C@H]1C[C@@H](CN[C@H]2CCCS2)[C@H](/C=N/O)C1 (gas phase, atoms numbered as in the SMILES, hydrogens last, from a machine-learned potential, ±0.1 kcal/mol)

| conformer | shape | energy above the lowest (kcal/mol) |
| --- | --- | --- |
| 1 | C1-Si2-C5-C6 -54°; C6-C7-C8-N9 177°; C7-C8-N9-C10 175°; C8-N9-C10-C11 178°; C7-C15-C16-N17 0° | 0.00 |
| 2 | C1-Si2-C5-C6 178°; C6-C7-C8-N9 -53°; C7-C8-N9-C10 -66°; C8-N9-C10-C11 -177°; C7-C15-C16-N17 121° | 0.22 |
| 3 | C1-Si2-C5-C6 -60°; C6-C7-C8-N9 -64°; C7-C8-N9-C10 178°; C8-N9-C10-C11 178°; C7-C15-C16-N17 -123° | 0.58 |
| 4 | C1-Si2-C5-C6 -179°; C6-C7-C8-N9 -63°; C7-C8-N9-C10 179°; C8-N9-C10-C11 177°; C7-C15-C16-N17 -2° | 0.69 |
| 5 | C1-Si2-C5-C6 61°; C6-C7-C8-N9 -65°; C7-C8-N9-C10 178°; C8-N9-C10-C11 177°; C7-C15-C16-N17 -126° | 0.85 |